Effects of one substituent, computed (isolated molecules, 298.15 K, ±0.02 eV):

Bond dissociation enthalpy:

substituent	molecule	product	bond dissociation enthalpy (eV)
acetyl	CC(=O)c1cccc2ccc(N(C)C)cc12	CC(=O)c1cc[c]c2ccc(N(C)C)cc12 + [H]	4.887
H	CN(C)c1ccc2ccccc2c1	CN(C)c1ccc2[c]cccc2c1 + [H]	4.892
tert-butyl	CN(C)c1ccc2cccc(C(C)(C)C)c2c1	CN(C)c1ccc2[c]ccc(C(C)(C)C)c2c1 + [H]	4.903
fluoro	CN(C)c1ccc2cccc(F)c2c1	CN(C)c1ccc2[c]ccc(F)c2c1 + [H]	4.929
amino	CN(C)c1ccc2cccc(N)c2c1	CN(C)c1ccc2[c]ccc(N)c2c1 + [H]	4.932

Deprotonation enthalpy:

substituent	molecule	product	deprotonation enthalpy (eV)
cyano	N#CCNC(=O)C[N+](=O)[O-]	N#CC[N-]C(=O)C[N+](=O)[O-]	14.316
formyl	O=CCNC(=O)C[N+](=O)[O-]	O=CC[N-]C(=O)C[N+](=O)[O-]	14.568
acetyl	CC(=O)CNC(=O)C[N+](=O)[O-]	CC(=O)C[N-]C(=O)C[N+](=O)[O-]	14.639
acetoxy	CC(=O)OCNC(=O)C[N+](=O)[O-]	CC(=O)OC[N-]C(=O)C[N+](=O)[O-]	14.769
methoxycarbonyl	COC(=O)CNC(=O)C[N+](=O)[O-]	COC(=O)C[N-]C(=O)C[N+](=O)[O-]	14.811

Proton affinity:

substituent	molecule	product	proton affinity (eV)
trifluoromethyl	COC(=O)C(N)C(F)(F)F	COC(=O)C([NH3+])C(F)(F)F	8.941
acetoxy	COC(=O)C(N)OC(C)=O	COC(=O)C([NH3+])OC(C)=O	9.329
vinyl	C=CC(N)C(=O)OC	C=CC([NH3+])C(=O)OC	9.496
amino	COC(=O)C(N)N	COC(=O)C(N)[NH3+]	9.537
carbamoyl	COC(=O)C(N)C(N)=O	COC(=O)C([NH3+])C(N)=O	9.642